Calculated vibrations (isolated molecules, harmonic)

**CC(C)(C)[C@@H]1C(=O)N[C@@H]1CC#N, C9H14N2O**

Harmonic vibrations (cm^-1): 52, 60, 82, 101, 149, 197, 216, 230, 275, 276, 306, 347, 364, 382, 389, 415, 429, 512, 545, 580, 670, 765, 781, 856, 893, 937, 946, 952, 965, 972, 1027, 1052, 1057, 1077, 1135, 1185, 1194, 1216, 1246, 1264, 1281, 1304, 1332, 1358, 1393, 1403, 1408, 1422, 1435, 1470, 1489, 1491, 1496, 1515, 1516, 1527, 1850, 2297, 3028, 3030, 3041, 3047, 3068, 3083, 3101, 3105, 3112, 3116, 3122, 3126, 3152, 3603
Zero-point energy: 579.1 kJ/mol
Entropy at 298.15 K (vibrations below 60 cm^-1 counted as 60): 467.7 J/(mol K)
Rotational constants (GHz): 1.444, 0.663, 0.519

**C=CCCC(OC)(OC)C(N)=O, C8H15NO3**

Harmonic vibrations (cm^-1): 41, 47, 69, 93, 98, 113, 139, 173, 201, 220, 255, 282, 315, 330, 381, 402, 409, 448, 505, 550, 608, 644, 662, 732, 785, 789, 933, 936, 945, 1017, 1021, 1042, 1081, 1096, 1110, 1133, 1174, 1184, 1187, 1212, 1227, 1232, 1270, 1294, 1322, 1337, 1386, 1411, 1460, 1468, 1477, 1479, 1498, 1502, 1509, 1522, 1528, 1604, 1695, 1775, 3035, 3039, 3043, 3058, 3093, 3110, 3115, 3116, 3134, 3145, 3145, 3154, 3235, 3596, 3736
Zero-point energy: 604.8 kJ/mol
Entropy at 298.15 K (vibrations below 60 cm^-1 counted as 60): 498.4 J/(mol K)
Rotational constants (GHz): 1.202, 0.615, 0.554

**Cn1ccc2c1CN[C@@H](SCN)[C@@H]2[C@H](N)C(C)(C)C, C14H26N4S**

Harmonic vibrations (cm^-1): 33, 40, 48, 58, 70, 99, 112, 133, 148, 168, 202, 225, 233, 235, 241, 263, 270, 279, 286, 306, 319, 330, 346, 361, 379, 386, 419, 445, 475, 516, 528, 550, 607, 627, 674, 698, 715, 719, 728, 770, 801, 810, 847, 860, 889, 901, 928, 946, 954, 962, 969, 976, 1003, 1022, 1040, 1042, 1056, 1059, 1066, 1098, 1121, 1129, 1150, 1153, 1169, 1182, 1200, 1232, 1241, 1246, 1263, 1274, 1280, 1296, 1299, 1321, 1335, 1367, 1374, 1393, 1394, 1399, 1412, 1416, 1429, 1443, 1460, 1486, 1496, 1496, 1497, 1498, 1500, 1502, 1510, 1516, 1530, 1532, 1542, 1543, 1623, 1639, 1685, 2945, 2992, 3018, 3020, 3023, 3036, 3039, 3041, 3054, 3079, 3082, 3090, 3095, 3104, 3104, 3105, 3125, 3134, 3148, 3241, 3263, 3472, 3480, 3505, 3544, 3570
Zero-point energy: 1047.6 kJ/mol
Entropy at 298.15 K (vibrations below 60 cm^-1 counted as 60): 617.5 J/(mol K)
Rotational constants (GHz): 0.421, 0.288, 0.210

**Cn1ccc2c1CN[C@@H](SCN)[C@H]2[C@@H](N)C(C)(C)C, C14H26N4S**

Harmonic vibrations (cm^-1): 40, 44, 45, 64, 73, 102, 113, 122, 151, 166, 202, 215, 217, 230, 250, 262, 273, 284, 308, 313, 335, 346, 358, 375, 379, 383, 414, 434, 445, 494, 532, 592, 598, 609, 660, 672, 695, 717, 757, 778, 800, 842, 848, 858, 877, 902, 927, 934, 944, 954, 958, 967, 990, 1025, 1037, 1045, 1050, 1082, 1105, 1120, 1126, 1128, 1146, 1153, 1168, 1177, 1202, 1223, 1235, 1243, 1254, 1271, 1285, 1303, 1310, 1347, 1358, 1374, 1384, 1396, 1402, 1404, 1405, 1414, 1428, 1433, 1461, 1471, 1489, 1491, 1492, 1493, 1497, 1498, 1512, 1517, 1527, 1530, 1538, 1541, 1607, 1642, 1680, 2993, 3019, 3021, 3024, 3027, 3034, 3041, 3056, 3060, 3081, 3093, 3095, 3098, 3103, 3107, 3109, 3122, 3138, 3149, 3241, 3262, 3449, 3482, 3484, 3572, 3577
Zero-point energy: 1048.5 kJ/mol
Entropy at 298.15 K (vibrations below 60 cm^-1 counted as 60): 616.8 J/(mol K)
Rotational constants (GHz): 0.363, 0.326, 0.198

**COC(=O)C/C=C\C(=O)CCl, C7H9ClO3**

Harmonic vibrations (cm^-1): 14, 30, 55, 78, 97, 152, 160, 176, 197, 304, 330, 360, 449, 450, 542, 608, 670, 723, 761, 808, 864, 926, 946, 952, 1027, 1031, 1084, 1134, 1186, 1211, 1218, 1231, 1236, 1249, 1283, 1370, 1420, 1458, 1470, 1482, 1498, 1509, 1671, 1743, 1798, 3064, 3068, 3086, 3096, 3150, 3174, 3176, 3183, 3197
Zero-point energy: 401.7 kJ/mol
Entropy at 298.15 K (vibrations below 60 cm^-1 counted as 60): 468.9 J/(mol K)
Rotational constants (GHz): 2.951, 0.309, 0.292